Bond lengths and angles of CC/C=C\CCCl, computed (isolated molecules, atoms numbered as in the SMILES, hydrogens last)

bond	length (Å)
C1-C2	1.527
C2-C3	1.497
C3=C4	1.335
C4-C5	1.497
C5-C6	1.519
C6-Cl7	1.789

angle	value (degrees)
C1-C2-C3	111.3
C2-C3-C4	127.8
C3-C4-C5	126.9
C4-C5-C6	112.6
C5-C6-Cl7	111.3